# Calculated conformers of C/N=C(/C[SiH3])CC#N (gas phase, atoms numbered as in the SMILES, hydrogens last, ±0.4 kJ/mol)

conformer: shape | relative energy (kJ/mol)
- 1: N2-C3-C4-Si5 104°; N2-C3-C6-C7 -66° | 0.0
- 2: N2-C3-C4-Si5 95°; N2-C3-C6-C7 99° | 0.5